**Heats of reaction (calculated, gas phase, 298.15 K, ±0.03 eV)**

reaction	type	heat of reaction (eV)
CSc1cccc(S(=O)(=O)NCS(C)(=O)=O)c1 + nitric acid (O[N+](=O)[O-]) -> CSc1cc([N+](=O)[O-])cc(S(=O)(=O)NCS(C)(=O)=O)c1 + water (O)	nitration of the aromatic ring with nitric acid	-1.203
CSc1cccc(S(=O)(=O)NCS(C)(=O)=O)c1 + nitric acid (O[N+](=O)[O-]) -> CSc1ccc([N+](=O)[O-])c(S(=O)(=O)NCS(C)(=O)=O)c1 + water (O)	nitration of the aromatic ring with nitric acid	-1.037
CSc1cccc(S(=O)(=O)NCS(C)(=O)=O)c1 + chlorine (ClCl) -> CSc1cccc(S(=O)(=O)NC(Cl)S(C)(=O)=O)c1 + hydrogen chloride (Cl)	chlorination of a saturated carbon	-1.046
CSc1cccc(S(=O)(=O)NCS(C)(=O)=O)c1 + chlorine (ClCl) -> CSc1ccc(Cl)c(S(=O)(=O)NCS(C)(=O)=O)c1 + hydrogen chloride (Cl)	chlorination of the aromatic ring	-1.151
CSc1cccc(S(=O)(=O)NCS(C)(=O)=O)c1 + hydrogen peroxide (OO) -> CS(=O)c1cccc(S(=O)(=O)NCS(C)(=O)=O)c1 + water (O)	oxidation of the sulfur atom with hydrogen peroxide	-2.133
CSc1cccc(S(=O)(=O)NCS(C)(=O)=O)c1 + chlorine (ClCl) -> CSc1cccc(S(=O)(=O)NCS(C)(=O)=O)c1Cl + hydrogen chloride (Cl)	chlorination of the aromatic ring	-1.044
CSc1cccc(S(=O)(=O)NCS(C)(=O)=O)c1 + chlorine (ClCl) -> CS(=O)(=O)CNS(=O)(=O)c1cccc(SCCl)c1 + hydrogen chloride (Cl)	chlorination of a saturated carbon	-1.140
C=CC=CC=CC(C)(C)C + 1,3-butadiene (C=CC=C) -> C=CC1CC=CCC1C=CC(C)(C)C	Diels-Alder reaction with 1,3-butadiene	-1.331
C=CC=CC=CC(C)(C)C + bromine (BrBr) -> C=CC=CC(Br)C(Br)C(C)(C)C	addition of bromine to the C=C bond	-0.922
C=CC=CC=CC(C)(C)C + hydrogen chloride (Cl) -> C=CC=CCC(Cl)C(C)(C)C	addition of hydrogen chloride to the C=C bond	-0.417
C=CC=CC=CC(C)(C)C + hydrogen ([H][H]) -> C=CC=CCCC(C)(C)C	hydrogenation of the C=C bond	-0.993
C=CC=CC=CC(C)(C)C + methane (C) -> propene (C=CC) + C=CC=CC(C)(C)C	exchange of groups with methane	0.407
C=CC=CC=CC(C)(C)C + 1,3-butadiene (C=CC=C) -> CC(C)(C)C=CC=CC1CC=CCC1	Diels-Alder reaction with 1,3-butadiene	-1.518
C=CC=CC=CC(C)(C)C + water (O) -> CC(C)(C)C=CC=CCCO	addition of water to the C=C bond	-0.212
C=CC=CC=CC(C)(C)C + bromine (BrBr) -> CC(C)(C)C=CC=CC(Br)CBr	addition of bromine to the C=C bond	-1.085